Bonds broken and formed, computed (isolated molecules, 298.15 K, bond dissociation enthalpies in kcal/mol, from a machine-learned potential, ±0.5 kcal/mol):

CC=C=CS(C)(=O)=O + chloromethane (CCl) → dimethyl sulfone (CS(C)(=O)=O) + CC=C=CCl
Broken: S-C in CC=C=CS(C)(=O)=O 59.1, C-Cl in chloromethane (CCl) 83.6
Formed: S-C in dimethyl sulfone (CS(C)(=O)=O) 72.3, C-Cl in CC=C=CCl 71.1
ΔH = 142.7 - 143.4 = -0.7 kcal/mol